## Tautomeric equilibria, calculated (gas phase, 298.15 K, machine-learned potential, ±0.3 kcal/mol)

tautomer A	tautomer B	ΔH (A to B) (kcal/mol)	ΔG (A to B) (kcal/mol)	B at equilibrium (%)
Fc1cnc[nH]1	Fc1c[nH]cn1	-4.7	-4.6	>99
Fc1ncc(-c2ccccc2)[nH]1	Fc1nc(-c2ccccc2)c[nH]1	-1.1	-1.0	84
Fc1ncc(Br)[nH]1	Fc1nc(Br)c[nH]1	-1.1	-1.0	85